Geometry and vibrations of O[C@@H]1CC[C@@H](Oc2ccccc2)C1, C11H14O2 (computed, gas phase, Å, at the energy minimum)

27
C11H14O2
H -1.935 -1.637 1.029
H -2.745 0.550 3.700
C 0.802 -0.025 -1.326
C 1.966 0.320 -0.642
H 2.182 -1.276 -4.155
H -2.279 2.135 0.769
O -2.489 1.073 2.937
H 4.263 -0.660 -2.949
C -1.674 -0.936 1.824
H -3.667 -0.037 1.645
H -0.025 -0.865 -3.106
H 1.927 0.757 0.344
C -2.623 0.255 1.774
C 2.128 -0.830 -3.172
H 0.015 1.619 0.521
C -2.107 1.075 0.597
C 3.206 0.089 -1.238
H 0.444 -1.012 1.225
O -0.461 0.167 -0.858
C -0.315 -0.299 1.542
C 3.298 -0.483 -2.497
H -1.719 -1.470 2.774
H 0.046 0.214 2.433
H 4.103 0.360 -0.700
C 0.890 -0.604 -2.594
C -0.616 0.733 0.447
H -2.614 0.786 -0.322

Frequencies (harmonic, cm-1): 10, 54, 84, 143, 187, 240, 263, 306, 367, 396, 421, 427, 480, 522, 597, 621, 664, 704, 757, 765, 797, 834, 852, 877, 892, 900, 936, 943, 978, 986, 996, 1014, 1041, 1048, 1055, 1074, 1103, 1116, 1170, 1193, 1202, 1211, 1220, 1252, 1277, 1308, 1327, 1330, 1340, 1353, 1362, 1380, 1396, 1424, 1473, 1480, 1490, 1495, 1532, 1634, 1651, 3040, 3053, 3062, 3073, 3082, 3100, 3128, 3138, 3183, 3189, 3203, 3211, 3220, 3837
Zero-point energy: 606.9 kJ/mol
Entropy at 298.15 K (vibrations below 60 cm^-1 counted as 60): 439.2 J/(mol K)
Rotational constants (GHz): 2.539, 0.379, 0.360